## Computed electron affinities of radicals (gas phase, 298.15 K, from a machine-learned potential, ±0.03 eV)

radical: anion | electron affinity (eV)
- COC(=O)[CH]Cc1cccc(SC)c1: COC(=O)[CH-]Cc1cccc(SC)c1 | 1.959
- COC(=O)[CH]Cc1cccc([N+](=O)[O-])c1: COC(=O)[CH-]Cc1cccc([N+](=O)[O-])c1 | 2.164
- COC(=O)c1cccc(C[CH]C(C)=O)c1: COC(=O)c1cccc(C[CH-]C(C)=O)c1 | 2.093
- [CH2]C(=O)CCc1cccc(C(=O)OC)c1: [CH2-]C(=O)CCc1cccc(C(=O)OC)c1 | 2.167
- COC(=O)c1cccc(C[CH]C(N)=O)c1: COC(=O)c1cccc(C[CH-]C(N)=O)c1 | 1.810
- COC(=O)c1cccc(CCC([NH])=O)c1: COC(=O)c1cccc(CCC([NH-])=O)c1 | 3.089
- COC(=O)c1cccc(C[CH]C=O)c1: COC(=O)c1cccc(C[CH-]C=O)c1 | 2.147
- COC(=O)c1cccc(CCC[O])c1: COC(=O)c1cccc(CCC[O-])c1 | 2.228
- COC(=O)c1cccc(CC[N]C(C)=O)c1: COC(=O)c1cccc(CC[N-]C(C)=O)c1 | 2.936
- [CH2]C(=O)NCCc1cccc(C(=O)OC)c1: [CH2-]C(=O)NCCc1cccc(C(=O)OC)c1 | 1.807
- [CH2]C(=O)OCCc1cccc(C(=O)OC)c1: [CH2-]C(=O)OCCc1cccc(C(=O)OC)c1 | 2.024